**Calculated conformers (gas phase, atoms numbered as in the SMILES, hydrogens last, from a machine-learned potential, ±0.004 eV)**

COCOC(=O)[C@@H](O)F:

{"conformer": "1", "shape": "C1-O2-C3-O4 -67°; O2-C3-O4-C5 -79°; C3-O4-C5-O6 -7°; O4-C5-C7-O8 165°; C5-C7-O8-H16 26°; hydrogen bond O8-H···O6 2.15 Å", "energy_above_the_lowest_ev": 0.000}
{"conformer": "2", "shape": "C1-O2-C3-O4 69°; O2-C3-O4-C5 86°; C3-O4-C5-O6 1°; O4-C5-C7-O8 164°; C5-C7-O8-H16 27°; hydrogen bond O8-H···O6 2.14 Å", "energy_above_the_lowest_ev": 0.015}
{"conformer": "3", "shape": "C1-O2-C3-O4 71°; O2-C3-O4-C5 -179°; C3-O4-C5-O6 -3°; O4-C5-C7-O8 163°; C5-C7-O8-H16 27°; hydrogen bond O8-H···O6 2.14 Å", "energy_above_the_lowest_ev": 0.017}
{"conformer": "4", "shape": "C1-O2-C3-O4 -71°; O2-C3-O4-C5 -178°; C3-O4-C5-O6 -1°; O4-C5-C7-O8 161°; C5-C7-O8-H16 28°; hydrogen bond O8-H···O6 2.16 Å", "energy_above_the_lowest_ev": 0.034}
{"conformer": "5", "shape": "C1-O2-C3-O4 -73°; O2-C3-O4-C5 104°; C3-O4-C5-O6 5°; O4-C5-C7-O8 -37°; C5-C7-O8-H16 42°", "energy_above_the_lowest_ev": 0.073}

COCOC(=O)[C@@H](O)N(C)C:

{"conformer": "1", "shape": "C1-O2-C3-O4 70°; O2-C3-O4-C5 -175°; C3-O4-C5-O6 -2°; O4-C5-C7-O8 171°; C5-C7-O8-H18 12°; hydrogen bond O8-H···O6 2.04 Å", "energy_above_the_lowest_ev": 0.000}
{"conformer": "2", "shape": "C1-O2-C3-O4 -69°; O2-C3-O4-C5 -175°; C3-O4-C5-O6 0°; O4-C5-C7-O8 171°; C5-C7-O8-H18 11°; hydrogen bond O8-H···O6 2.04 Å", "energy_above_the_lowest_ev": 0.018}
{"conformer": "3", "shape": "C1-O2-C3-O4 -71°; O2-C3-O4-C5 176°; C3-O4-C5-O6 0°; O4-C5-C7-O8 167°; C5-C7-O8-H18 11°; hydrogen bond O8-H···O6 2.05 Å", "energy_above_the_lowest_ev": 0.084}
{"conformer": "4", "shape": "C1-O2-C3-O4 -162°; O2-C3-O4-C5 80°; C3-O4-C5-O6 4°; O4-C5-C7-O8 168°; C5-C7-O8-H18 15°; hydrogen bond O8-H···O6 2.07 Å", "energy_above_the_lowest_ev": 0.105}
{"conformer": "5", "shape": "C1-O2-C3-O4 73°; O2-C3-O4-C5 -177°; C3-O4-C5-O6 0°; O4-C5-C7-O8 -25°; C5-C7-O8-H18 38°", "energy_above_the_lowest_ev": 0.134}

COCOC(=O)C(O)O:

{"conformer": "1", "shape": "C1-O2-C3-O4 67°; O2-C3-O4-C5 79°; C3-O4-C5-O6 8°; O4-C5-C7-O8 -163°; C5-C7-O8-H16 -16°; hydrogen bond O8-H···O6 2.07 Å", "energy_above_the_lowest_ev": 0.000}
{"conformer": "2", "shape": "C1-O2-C3-O4 -71°; O2-C3-O4-C5 174°; C3-O4-C5-O6 3°; O4-C5-C7-O8 -162°; C5-C7-O8-H16 -31°; hydrogen bond O8-H···O6 2.17 Å", "energy_above_the_lowest_ev": 0.004}
{"conformer": "3", "shape": "C1-O2-C3-O4 69°; O2-C3-O4-C5 85°; C3-O4-C5-O6 2°; O4-C5-C7-O8 -77°; C5-C7-O8-H16 -74°; hydrogen bond O9-H···O6 2.08 Å", "energy_above_the_lowest_ev": 0.025}
{"conformer": "4", "shape": "C1-O2-C3-O4 -70°; O2-C3-O4-C5 175°; C3-O4-C5-O6 3°; O4-C5-C7-O8 77°; C5-C7-O8-H16 76°; hydrogen bond O9-H···O6 2.08 Å", "energy_above_the_lowest_ev": 0.029}
{"conformer": "5", "shape": "C1-O2-C3-O4 -70°; O2-C3-O4-C5 -177°; C3-O4-C5-O6 3°; O4-C5-C7-O8 80°; C5-C7-O8-H16 73°; hydrogen bond O9-H···O6 2.10 Å", "energy_above_the_lowest_ev": 0.030}

COCOC(=O)[C@@H](O)OC:

{"conformer": "1", "shape": "C1-O2-C3-O4 -75°; O2-C3-O4-C5 102°; C3-O4-C5-O6 -3°; O4-C5-C7-O8 159°; C5-C7-O8-H17 33°; hydrogen bond O8-H···O6 2.19 Å", "energy_above_the_lowest_ev": 0.000}
{"conformer": "2", "shape": "C1-O2-C3-O4 70°; O2-C3-O4-C5 177°; C3-O4-C5-O6 -3°; O4-C5-C7-O8 159°; C5-C7-O8-H17 31°; hydrogen bond O8-H···O6 2.17 Å", "energy_above_the_lowest_ev": 0.007}
{"conformer": "3", "shape": "C1-O2-C3-O4 70°; O2-C3-O4-C5 -178°; C3-O4-C5-O6 -2°; O4-C5-C7-O8 171°; C5-C7-O8-H17 13°; hydrogen bond O8-H···O6 2.05 Å", "energy_above_the_lowest_ev": 0.060}
{"conformer": "4", "shape": "C1-O2-C3-O4 -70°; O2-C3-O4-C5 -174°; C3-O4-C5-O6 0°; O4-C5-C7-O8 174°; C5-C7-O8-H17 11°; hydrogen bond O8-H···O6 2.04 Å", "energy_above_the_lowest_ev": 0.071}
{"conformer": "5", "shape": "C1-O2-C3-O4 -72°; O2-C3-O4-C5 176°; C3-O4-C5-O6 2°; O4-C5-C7-O8 -45°; C5-C7-O8-H17 49°", "energy_above_the_lowest_ev": 0.077}

COCOC(=O)[C@@H](O)S:

{"conformer": "1", "shape": "C1-O2-C3-O4 71°; O2-C3-O4-C5 -174°; C3-O4-C5-O6 -5°; O4-C5-C7-O8 154°; C5-C7-O8-H16 28°; hydrogen bond O8-H···O6 2.16 Å", "energy_above_the_lowest_ev": 0.000}
{"conformer": "2", "shape": "C1-O2-C3-O4 -76°; O2-C3-O4-C5 102°; C3-O4-C5-O6 -2°; O4-C5-C7-O8 163°; C5-C7-O8-H16 32°; hydrogen bond O8-H···O6 2.18 Å", "energy_above_the_lowest_ev": 0.031}
{"conformer": "3", "shape": "C1-O2-C3-O4 70°; O2-C3-O4-C5 86°; C3-O4-C5-O6 2°; O4-C5-C7-O8 169°; C5-C7-O8-H16 26°; hydrogen bond O8-H···O6 2.14 Å", "energy_above_the_lowest_ev": 0.033}
{"conformer": "4", "shape": "C1-O2-C3-O4 71°; O2-C3-O4-C5 -177°; C3-O4-C5-O6 -2°; O4-C5-C7-O8 164°; C5-C7-O8-H16 29°; hydrogen bond O8-H···O6 2.15 Å", "energy_above_the_lowest_ev": 0.033}
{"conformer": "5", "shape": "C1-O2-C3-O4 -71°; O2-C3-O4-C5 -179°; C3-O4-C5-O6 -1°; O4-C5-C7-O8 162°; C5-C7-O8-H16 31°; hydrogen bond O8-H···O6 2.17 Å", "energy_above_the_lowest_ev": 0.054}

CS(=O)(=O)[C@@H](O)C(=O)OCC(N)=O:

{"conformer": "1", "shape": "C1-S2-C5-O6 51°; S2-C5-O6-H18 100°; S2-C5-C7-O8 -110°; C5-C7-O9-C10 -171°; C7-O9-C10-C11 140°; hydrogen bond O6-H···O8 2.09 Å; hydrogen bond N12-H···O3 2.11 Å", "energy_above_the_lowest_ev": 0.000}
{"conformer": "2", "shape": "C1-S2-C5-O6 -50°; S2-C5-O6-H18 104°; S2-C5-C7-O8 -97°; C5-C7-O9-C10 -177°; C7-O9-C10-C11 89°; hydrogen bond O6-H···O8 2.10 Å; hydrogen bond N12-H···O4 1.98 Å", "energy_above_the_lowest_ev": 0.033}
{"conformer": "3", "shape": "C1-S2-C5-O6 -65°; S2-C5-O6-H18 -54°; S2-C5-C7-O8 -89°; C5-C7-O9-C10 -173°; C7-O9-C10-C11 87°; hydrogen bond N12-H···O4 2.07 Å", "energy_above_the_lowest_ev": 0.080}